Reaction thermochemistry (computed, gas phase, 298.15 K, ±1.8 to 4 kJ/mol)

reaction	type	heat of reaction (kJ/mol)	Gibbs energy of reaction (kJ/mol)
COC(=N)CC(C)=O + C -> CC(C)=O + COC(C)=N	exchange of groups with methane	2.7	-6.6
COC(=N)CC(C)=O + [H][H] -> COC(=N)CC(C)O	hydrogenation of the C=O bond	-66.2	-25.3
COC(=N)CC(C)=O + C -> CC=O + CCC(=N)OC	exchange of groups with methane	35.2	27.4
COC(=N)CC(C)=O + CO -> COC(=N)CC(C)(O)OC	addition of methanol to the carbonyl group	-40.2	19.0
COC(=N)CC(C)=O + [H][H] -> COC(N)CC(C)=O	hydrogenation of the C=N bond	-59.5	-20.9
COC(=N)CC(C)=O + O -> COC(=N)CC(C)(O)O	hydration of the carbonyl group	-31.8	22.6
COC(=N)CC(C)=O + NO -> COC(=N)CC(C)=NO + O	oxime formation	-46.6	-37.3
COC(=N)CC(C)=O + ClCl -> CC(=O)CC(=N)OCCl + Cl	chlorination of a saturated carbon	-119.9	-115.8
COC(=N)CC(C)C + ClCl -> CC(C)CC(=N)OCCl + Cl	chlorination of a saturated carbon	-118.5	-114.0
COC(=N)CC(C)C + C -> CCC(C)C + COC=N	exchange of groups with methane	37.2	28.9
COC(=N)CC(C)C + [H][H] -> COC(N)CC(C)C	hydrogenation of the C=N bond	-51.6	-15.4
COC(=N)CC(C)C + ClCl -> COC(=N)CC(C)CCl + Cl	chlorination of a saturated carbon	-119.7	-115.5
COC(=N)CC(C)C + C -> CC + CCCC(=N)OC	exchange of groups with methane	19.3	14.8
COC(=N)CC1CCC1 + ClCl -> COC(=N)C(Cl)C1CCC1 + Cl	chlorination of a saturated carbon	-126.5	-123.6
COC(=N)CC1CCC1 + [H][H] -> COC(N)CC1CCC1	hydrogenation of the C=N bond	-57.2	-22.1
COC(=N)CC1CCC1 + C -> CCC1CCC1 + COC=N	exchange of groups with methane	31.1	22.7
COC(=N)CC1CCC1 + C -> CC1CCC1 + COC(C)=N	exchange of groups with methane	7.4	-2.4
COC(=N)CC1CCC1 + [H][H] -> CCC(C)CC(=N)OC	opening of the four-membered ring with hydrogen	-150.4	-120.2
COC(=N)CC1CCC1 + ClCl -> COC(=N)CC1CCC1Cl + Cl	chlorination of a saturated carbon	-138.8	-136.9
COC(=N)CC1CCC1 + [H][H] -> CCCCCC(=N)OC	opening of the four-membered ring with hydrogen	-143.6	-113.2
COC(=N)CC1CO1 + C -> CCC1CO1 + COC=N	exchange of groups with methane	31.6	23.1
COC(=N)CC1CO1 + ClCl -> COC(=N)CC1OC1Cl + Cl	chlorination of a saturated carbon	-126.2	-124.6
COC(=N)CC1CO1 + C -> CC1CO1 + COC(C)=N	exchange of groups with methane	7.2	-2.4
COC(=N)CC1CO1 + O -> COC(=N)CC(O)CO	opening of the epoxide with water	-93.0	-47.6
COC(=N)CC1CO1 + ClCl -> N=C(CC1CO1)OCCl + Cl	chlorination of a saturated carbon	-116.5	-114.6
COC(=N)CC1CO1 + [H][H] -> COC(N)CC1CO1	hydrogenation of the C=N bond	-57.3	-22.3
COC(=N)CCC#N + O -> COC(=N)CCC(N)=O	addition of water to the C≡N bond	-77.5	-28.8
COC(=N)CCC#N + C -> CCC#N + COC(C)=N	exchange of groups with methane	4.0	-3.9
COC(=N)CCC#N + [H][H] -> COC(N)CCC#N	hydrogenation of the C=N bond	-62.9	-25.6
COC(=N)CCC#N + ClCl -> COC(=N)C(Cl)CC#N + Cl	chlorination of a saturated carbon	-112.4	-108.3
COC(=N)CCC#N + ClCl -> COC(=N)CC(Cl)C#N + Cl	chlorination of a saturated carbon	-100.1	-96.1
COC(=N)CCC#N + C -> CC#N + CCC(=N)OC	exchange of groups with methane	4.3	-0.1
COC(=N)CCO + [H][H] -> COC(N)CCO	hydrogenation of the C=N bond	-58.9	-23.3
COC(=N)CCO + C -> CCCO + COC=N	exchange of groups with methane	39.8	28.5
COC(=N)CCO -> COC(=N)CC=O + [H][H]	loss of hydrogen from the alcohol	82.5	43.0
COC(=N)CCO + C -> CCC(=N)OC + CO	exchange of groups with methane	30.2	18.2
COC(=N)CCO + ClCl -> COC(=N)CC(O)Cl + Cl	chlorination of a saturated carbon	-143.7	-139.8
COC(=N)CCO -> C=CC(=N)OC + O	loss of water	38.6	-9.6
COC(=N)CCO + ClCl -> N=C(CCO)OCCl + Cl	chlorination of a saturated carbon	-120.1	-117.9
COC(=N)CCc1ccccc1 + ClCl -> N=C(CCc1ccccc1)OCCl + Cl	chlorination of a saturated carbon	-118.8	-115.7
COC(=N)CCc1ccccc1 + ClCl -> COC(=N)CCc1cccc(Cl)c1 + Cl	chlorination of the aromatic ring	-124.7	-121.5
COC(=N)CCc1ccccc1 + C -> CCC(=N)OC + Cc1ccccc1	exchange of groups with methane	14.5	0.2
COC(=N)CCc1ccccc1 + O[N+](=O)[O-] -> COC(=N)CCc1ccc([N+](=O)[O-])cc1 + O	nitration of the aromatic ring with nitric acid	-129.7	-123.2
COC(=N)CCc1ccccc1 + [H][H] -> COC(N)CCc1ccccc1	hydrogenation of the C=N bond	-52.3	-17.2
COC(=N)CCc1ccccc1 + O[N+](=O)[O-] -> COC(=N)CCc1ccccc1[N+](=O)[O-] + O	nitration of the aromatic ring with nitric acid	-121.3	-113.4
COC(=N)CCc1ccccc1 + ClCl -> COC(=N)C(Cl)Cc1ccccc1 + Cl	chlorination of a saturated carbon	-120.9	-117.1
COC(=N)CCc1ccccc1 + ClCl -> COC(=N)CCc1ccccc1Cl + Cl	chlorination of the aromatic ring	-127.2	-123.5
COC(=N)CF + ClCl -> COC(=N)C(F)Cl + Cl	chlorination of a saturated carbon	-114.4	-112.3
COC(=N)CF + C -> CF + COC(C)=N	exchange of groups with methane	14.4	8.5
COC(=N)CF + [H][H] -> COC(N)CF	hydrogenation of the C=N bond	-51.9	-16.6
COC(=N)CF + C -> CCF + COC=N	exchange of groups with methane	23.1	15.3
COC(=N)CF + ClCl -> N=C(CF)OCCl + Cl	chlorination of a saturated carbon	-113.7	-112.6
COC(=N)CN + C -> CCN + COC=N	exchange of groups with methane	36.9	28.9
COC(=N)CN + ClCl -> N=C(CN)OCCl + Cl	chlorination of a saturated carbon	-117.0	-116.0
COC(=N)CN + ClCl -> COC(=N)C(N)Cl + Cl	chlorination of a saturated carbon	-127.2	-124.6
COC(=N)CN + [H][H] -> COC(N)CN	hydrogenation of the C=N bond	-53.0	-16.4
COC(=N)CN + C -> CN + COC(C)=N	exchange of groups with methane	20.2	11.0
COC(=N)C[SiH3] + C -> COC(C)=N + C[SiH3]	exchange of groups with methane	2.8	-2.4
COC(=N)C[SiH3] + ClCl -> COC(=N)C([SiH3])Cl + Cl	chlorination of a saturated carbon	-108.4	-105.4
COC(=N)C[SiH3] + ClCl -> N=C(C[SiH3])OCCl + Cl	chlorination of a saturated carbon	-116.2	-114.8
COC(=N)C[SiH3] + [H][H] -> COC(N)C[SiH3]	hydrogenation of the C=N bond	-51.1	-13.9
COC(=N)C[SiH3] + C -> CC[SiH3] + COC=N	exchange of groups with methane	39.9	32.5
COC(=N)Cc1ccc(C)cc1 + O[N+](=O)[O-] -> COC(=N)Cc1ccc(C)cc1[N+](=O)[O-] + O	nitration of the aromatic ring with nitric acid	-114.0	-105.9
COC(=N)Cc1ccc(C)cc1 + ClCl -> COC(=N)C(Cl)c1ccc(C)cc1 + Cl	chlorination of a saturated carbon	-111.4	-108.3
COC(=N)Cc1ccc(C)cc1 + ClCl -> COC(=N)Cc1ccc(C)cc1Cl + Cl	chlorination of the aromatic ring	-124.4	-120.7
COC(=N)Cc1ccc(C)cc1 + [H][H] -> COC(N)Cc1ccc(C)cc1	hydrogenation of the C=N bond	-50.6	-13.8
COC(=N)Cc1ccc(C)cc1 + O[N+](=O)[O-] -> COC(=N)Cc1ccc(C)c([N+](=O)[O-])c1 + O	nitration of the aromatic ring with nitric acid	-118.3	-108.1
COC(=N)Cc1ccc(C)cc1 + C -> CCc1ccc(C)cc1 + COC=N	exchange of groups with methane	37.5	28.1
COC(=N)Cc1ccc(C)cc1 + ClCl -> Cc1ccc(CC(=N)OCCl)cc1 + Cl	chlorination of a saturated carbon	-117.1	-114.3
COC(=N)Cc1ccc(C)cc1 + ClCl -> COC(=N)Cc1ccc(C)c(Cl)c1 + Cl	chlorination of the aromatic ring	-126.0	-120.6
COC(=N)Cc1ccc(OC)cc1 + [H][H] -> COc1ccc(CC(N)OC)cc1	hydrogenation of the C=N bond	-50.7	-14.3
COC(=N)Cc1ccc(OC)cc1 + ClCl -> COC(=N)Cc1ccc(OC)cc1Cl + Cl	chlorination of the aromatic ring	-124.1	-120.6
COC(=N)Cc1ccc(OC)cc1 + ClCl -> COC(=N)C(Cl)c1ccc(OC)cc1 + Cl	chlorination of a saturated carbon	-112.3	-109.5
COC(=N)Cc1ccc(OC)cc1 + C -> COC(C)=N + COc1ccc(C)cc1	exchange of groups with methane	13.8	0.3
COC(=N)Cc1ccc(OC)cc1 + O[N+](=O)[O-] -> COC(=N)Cc1ccc(OC)c([N+](=O)[O-])c1 + O	nitration of the aromatic ring with nitric acid	-102.1	-96.2
COC(=N)Cc1ccc(OC)cc1 + O[N+](=O)[O-] -> COC(=N)Cc1ccc(OC)cc1[N+](=O)[O-] + O	nitration of the aromatic ring with nitric acid	-111.0	-103.0
COC(=N)Cc1ccc(OC)cc1 + ClCl -> COC(=N)Cc1ccc(OC)c(Cl)c1 + Cl	chlorination of the aromatic ring	-115.1	-112.3
COC(=N)Cc1ccc(OC)cc1 + ClCl -> COC(=N)Cc1ccc(OCCl)cc1 + Cl	chlorination of a saturated carbon	-125.6	-122.2